## Bond lengths and angles (calculated, isolated molecules, atoms numbered as in the SMILES, hydrogens last)

### C=C/C=C\C=C\[C@@H]1CO1

bond	length (Å)
C1=C2	1.340
C2-C3	1.450
C3=C4	1.350
C4-C5	1.448
C5=C6	1.342
C6-C7	1.468
C7-C8	1.466
C8-O9	1.425
O9-C7	1.438

angle	value (degrees)
C1-C2-C3	122.7
C2-C3-C4	126.3
C3-C4-C5	126.2
C4-C5-C6	122.9
C5-C6-C7	123.1
C6-C7-C8	121.2
C6-C7-O9	116.0
C8-C7-O9	58.8
C7-C8-O9	59.6
C8-O9-C7	61.6

### C=C/C=C/C=C/C=C

bond	length (Å)
C1=C2	1.340
C2-C3	1.447
C3=C4	1.349
C4-C5	1.441
C5=C6	1.349
C6-C7	1.447
C7=C8	1.340

angle	value (degrees)
C1-C2-C3	123.7
C2-C3-C4	123.6
C3-C4-C5	123.7
C4-C5-C6	123.9
C5-C6-C7	123.5
C6-C7-C8	123.8

### C=C/C=C/C=C/C=O

bond	length (Å)
C1=C2	1.340
C2-C3	1.447
C3=C4	1.348
C4-C5	1.441
C5=C6	1.347
C6-C7	1.461
C7=O8	1.213

angle	value (degrees)
C1-C2-C3	123.3
C2-C3-C4	123.7
C3-C4-C5	123.0
C4-C5-C6	124.5
C5-C6-C7	120.6
C6-C7-O8	124.2

### C=C/C=C/C=C\C=O

bond	length (Å)
C1=C2	1.340
C2-C3	1.447
C3=C4	1.349
C4-C5	1.445
C5=C6	1.351
C6-C7	1.463
C7=O8	1.214

angle	value (degrees)
C1-C2-C3	123.4
C2-C3-C4	123.7
C3-C4-C5	121.9
C4-C5-C6	127.2
C5-C6-C7	124.7
C6-C7-O8	122.8

### C=C/C=C\C=C/C=O

bond	length (Å)
C1=C2	1.340
C2-C3	1.450
C3=C4	1.352
C4-C5	1.447
C5=C6	1.351
C6-C7	1.464
C7=O8	1.214

angle	value (degrees)
C1-C2-C3	122.2
C2-C3-C4	127.0
C3-C4-C5	124.8
C4-C5-C6	126.5
C5-C6-C7	125.1
C6-C7-O8	122.7

### C=C/C=C\C=C\C=O

bond	length (Å)
C1=C2	1.340
C2-C3	1.449
C3=C4	1.351
C4-C5	1.444
C5=C6	1.347
C6-C7	1.462
C7=O8	1.212

angle	value (degrees)
C1-C2-C3	122.3
C2-C3-C4	126.5
C3-C4-C5	125.6
C4-C5-C6	123.7
C5-C6-C7	120.5
C6-C7-O8	124.2